Distorted molecules, calculated positions (Å) and forces (eV/Å, ±0.009). Atoms in the order of the SMILES, hydrogens last

**O=C(/C=C\c1cccs1)C[N+](=O)[O-]**

Energy above the relaxed shape: 8.575 eV

atom x y z Fx Fy Fz
O1 -0.545 -0.713 -1.622 -1.420 2.514 4.448
C2 -1.202 -0.415 -0.538 -1.443 -7.201 -6.765
C3 -1.019 0.226 0.674 -6.117 -2.942 -3.584
C4 0.017 0.860 0.881 5.056 3.568 3.748
C5 1.295 1.021 0.490 3.848 -4.338 -8.751
C6 2.024 0.441 -0.824 0.994 3.748 5.097
C7 3.498 0.929 -0.811 -7.813 -9.739 -13.917
C8 3.643 1.596 0.166 7.710 6.840 8.853
S9 2.517 1.589 1.354 1.018 3.123 4.387
C10 -2.694 -1.424 -0.596 3.890 5.190 0.754
N11 -2.961 -1.855 0.760 -11.400 12.466 -8.295
O12 -4.139 -1.167 1.058 3.320 -2.543 1.908
O13 -2.419 -2.725 1.092 6.137 -10.700 7.007
H14 -1.939 0.385 1.168 -0.489 0.020 1.093
H15 -0.038 1.301 1.793 -0.416 1.892 2.975
H16 1.452 -0.032 -1.525 -1.101 -1.165 -1.941
H17 3.907 0.623 -1.859 0.424 1.156 2.587
H18 4.728 1.948 0.266 -1.793 0.231 1.064
H19 -3.292 -0.764 -1.152 -1.830 1.392 0.821
H20 -2.644 -2.130 -1.308 1.428 -3.514 -1.491

Bond to hydrogen, length, relaxed length, force on H away from its neighbour:
C3–H14 1.056 1.082 0.940
C4–H15 1.015 1.086 3.519
C6–H16 1.021 1.075 2.489
C7–H17 1.166 1.078 -2.480
C8–H18 1.145 1.077 -1.535
C10–H19 1.050 1.086 1.483
C10–H20 1.004 1.084 3.600

**Cc1ccc(/C=C\OCc2ccccc2)cc1**

Energy above the relaxed shape: 0.380 eV

atom x y z Fx Fy Fz
C1 -0.375 -3.820 -3.776 0.014 0.000 0.000
C2 -0.385 -2.461 -3.136 0.088 0.108 0.098
C3 -1.428 -1.565 -3.381 4.813 1.720 3.856
C4 -1.437 -0.308 -2.799 0.089 0.012 0.065
C5 -0.407 0.111 -1.947 -0.025 0.039 -0.003
C6 -0.501 1.445 -1.358 0.006 0.004 0.009
C7 0.283 2.021 -0.437 -0.019 0.019 -0.015
O8 1.402 1.439 0.071 0.023 0.000 0.035
C9 1.791 1.953 1.337 0.014 -0.017 -0.033
C10 0.869 1.524 2.449 -0.006 -0.006 0.003
C11 0.800 2.276 3.620 0.002 -0.010 -0.005
C12 -0.007 1.865 4.675 0.007 0.016 0.015
C13 -0.760 0.702 4.562 -0.008 -0.003 0.004
C14 -0.704 -0.044 3.390 -0.021 -0.036 -0.012
C15 0.108 0.362 2.337 0.017 0.015 0.001
C16 0.642 -0.785 -1.707 -0.024 -0.001 -0.023
C17 0.643 -2.045 -2.293 0.015 -0.059 -0.013
H18 0.444 -4.425 -3.392 -0.008 0.005 -0.010
H19 -0.259 -3.742 -4.858 0.001 -0.007 0.005
H20 -1.307 -4.349 -3.583 -0.014 -0.016 -0.006
H21 -2.144 -1.824 -3.954 -4.991 -1.791 -3.994
H22 -2.260 0.368 -3.002 0.012 -0.016 -0.003
H23 -1.329 2.056 -1.693 0.002 -0.004 0.003
H24 0.067 3.016 -0.064 0.001 -0.015 -0.001
H25 2.796 1.568 1.504 -0.008 0.007 0.000
H26 1.849 3.045 1.294 -0.003 0.011 0.005
H27 1.378 3.187 3.707 -0.001 0.001 0.000
H28 -0.052 2.455 5.580 -0.002 -0.003 -0.008
H29 -1.392 0.383 5.378 0.000 0.003 -0.001
H30 -1.294 -0.945 3.292 0.009 0.019 0.006
H31 0.147 -0.214 1.422 -0.005 0.000 0.004
H32 1.458 -0.491 -1.067 0.019 0.003 0.012
H33 1.465 -2.720 -2.091 0.001 0.004 0.002

Bond to hydrogen, length, relaxed length, force on H away from its neighbour:
C1–H18 1.088 1.088 -0.012
C1–H19 1.091 1.091 -0.005
C1–H20 1.089 1.089 0.019
C3–H21 0.953 1.083 6.638
C4–H22 1.084 1.084 -0.019
C6–H23 1.082 1.082 -0.005
C7–H24 1.084 1.084 -0.014
C9–H25 1.089 1.089 -0.010
C9–H26 1.094 1.094 0.011
C11–H27 1.082 1.082 0.000
C12–H28 1.081 1.081 -0.008
C13–H29 1.080 1.080 -0.002
C14–H30 1.081 1.081 -0.021
C15–H31 1.082 1.082 -0.004
C16–H32 1.078 1.078 0.022
C17–H33 1.083 1.083 -0.001